Calculated vibrations (isolated molecules, harmonic):

C[Si](C)(C)/C=C/C=C\C=C/c1cccs1, C13H18SSi:

Frequencies (harmonic, cm-1): 15, 21, 37, 50, 75, 107, 137, 151, 154, 172, 178, 186, 194, 204, 208, 242, 270, 296, 364, 377, 452, 490, 539, 589, 594, 628, 659, 677, 701, 701, 707, 722, 738, 762, 767, 772, 801, 805, 847, 854, 865, 866, 872, 890, 916, 968, 991, 1003, 1024, 1069, 1096, 1123, 1194, 1228, 1250, 1282, 1287, 1287, 1295, 1308, 1338, 1371, 1403, 1455, 1458, 1461, 1462, 1470, 1471, 1479, 1485, 1545, 1595, 1646, 1657, 3026, 3027, 3027, 3093, 3107, 3108, 3110, 3112, 3114, 3115, 3148, 3155, 3158, 3181, 3190, 3209, 3227, 3253
Zero-point energy: 704 kJ/mol
Entropy at 298.15 K (vibrations below 60 cm^-1 counted as 60): 579.4 J/(mol K)
Rotational constants (GHz): 1.611, 0.128, 0.124

Cc1ccc(/C=C/C=C\C=C/C(F)(F)F)cc1, C14H13F3:

Frequencies (harmonic, cm-1): 7, 20, 26, 36, 42, 80, 100, 141, 161, 182, 258, 265, 308, 330, 343, 394, 407, 418, 482, 503, 522, 558, 560, 608, 640, 654, 718, 739, 751, 791, 805, 830, 841, 845, 870, 882, 956, 967, 983, 991, 1007, 1014, 1020, 1038, 1064, 1129, 1136, 1172, 1197, 1203, 1239, 1242, 1245, 1277, 1293, 1300, 1331, 1338, 1353, 1411, 1418, 1442, 1485, 1494, 1503, 1552, 1608, 1625, 1659, 1672, 1682, 3040, 3105, 3128, 3140, 3157, 3169, 3170, 3176, 3186, 3188, 3194, 3203, 3223
Zero-point energy: 612 kJ/mol
Entropy at 298.15 K (vibrations below 60 cm^-1 counted as 60): 549.0 J/(mol K)
Rotational constants (GHz): 1.814, 0.113, 0.109

Cc1ccc(/C=C/C=C/C=C\C2CCC2)cc1, C17H20:

Frequencies (harmonic, cm-1): 14, 23, 27, 32, 45, 79, 95, 137, 161, 187, 195, 235, 273, 300, 333, 371, 383, 390, 412, 501, 513, 532, 551, 608, 652, 668, 719, 762, 777, 794, 796, 816, 843, 858, 864, 894, 914, 936, 942, 951, 963, 981, 982, 991, 1008, 1020, 1037, 1037, 1063, 1074, 1108, 1132, 1164, 1185, 1202, 1203, 1226, 1241, 1244, 1254, 1254, 1256, 1269, 1282, 1284, 1312, 1322, 1329, 1338, 1354, 1363, 1417, 1440, 1458, 1482, 1492, 1496, 1501, 1517, 1552, 1611, 1633, 1658, 1672, 1683, 3037, 3055, 3057, 3068, 3079, 3103, 3116, 3119, 3127, 3129, 3134, 3139, 3140, 3153, 3155, 3164, 3166, 3170, 3183, 3194
Zero-point energy: 838 kJ/mol
Entropy at 298.15 K (vibrations below 60 cm^-1 counted as 60): 560.2 J/(mol K)
Rotational constants (GHz): 1.444, 0.110, 0.104